Conformers, calculated (isolated molecules, atoms numbered as in the SMILES, hydrogens last, from a machine-learned potential, ±0.004 eV)

CP(C)C[C@H](O)c1ccncc1

conformer	shape	relative energy (eV)
1	C1-P2-C4-C5 93°; P2-C4-C5-O6 59°; C4-C5-O6-H22 -43°; C4-C5-C7-C8 -66°	0.000
2	C1-P2-C4-C5 -86°; P2-C4-C5-O6 -61°; C4-C5-O6-H22 47°; C4-C5-C7-C8 -82°	0.006
3	C1-P2-C4-C5 90°; P2-C4-C5-O6 -61°; C4-C5-O6-H22 178°; C4-C5-C7-C8 82°	0.027
4	C1-P2-C4-C5 -94°; P2-C4-C5-O6 179°; C4-C5-O6-H22 52°; C4-C5-C7-C8 -97°	0.054
5	C1-P2-C4-C5 80°; P2-C4-C5-O6 -171°; C4-C5-O6-H22 -176°; C4-C5-C7-C8 76°	0.069

COC(=O)CNS(=O)(=O)c1cccc(SC)c1

conformer	shape	relative energy (eV)
1	C1-O2-C3-O4 1°; O2-C3-C5-N6 161°; C3-C5-N6-S7 -91°; C5-N6-S7-O8 -56°; N6-S7-C10-C11 -95°	0.000
2	C1-O2-C3-O4 1°; O2-C3-C5-N6 161°; C3-C5-N6-S7 -91°; C5-N6-S7-O8 175°; N6-S7-C10-C11 -90°	0.045
3	C1-O2-C3-O4 -1°; O2-C3-C5-N6 -158°; C3-C5-N6-S7 81°; C5-N6-S7-O8 -26°; N6-S7-C10-C11 -105°	0.108
4	C1-O2-C3-O4 1°; O2-C3-C5-N6 159°; C3-C5-N6-S7 -83°; C5-N6-S7-O8 28°; N6-S7-C10-C11 -65°	0.114
5	C1-O2-C3-O4 -1°; O2-C3-C5-N6 -160°; C3-C5-N6-S7 83°; C5-N6-S7-O8 -25°; N6-S7-C10-C11 -108°	0.143

OC(O)(Cc1ccncc1)c1ccco1

conformer	shape	relative energy (eV)
1	H16-O1-C2-O3 62°; O1-C2-O3-H17 60°; O1-C2-C4-C5 57°; C2-C4-C5-C6 85°; O1-C2-C11-C12 -4°	0.000
2	H16-O1-C2-O3 -64°; O1-C2-O3-H17 -59°; O1-C2-C4-C5 173°; C2-C4-C5-C6 -94°; O1-C2-C11-C12 132°	0.043
3	H16-O1-C2-O3 -58°; O1-C2-O3-H17 -63°; O1-C2-C4-C5 -56°; C2-C4-C5-C6 95°; O1-C2-C11-C12 -112°	0.045